# Bond dissociation enthalpies (calculated, isolated molecules, 298.15 K, ±0.4 kcal/mol)

## OC(O)CF

bond,radicals formed,bond dissociation enthalpy (kcal/mol)
C-C,O[CH]O + [CH2]F,92.0
C-H,O[C](O)CF + hydrogen atom ([H]),95.2
C-O,hydroxyl radical ([OH]) + O[CH]CF,98.1
C-H,OC(O)[CH]F + hydrogen atom ([H]),101.3
O-H,[O]C(O)CF + hydrogen atom ([H]),107.1
C-F,[CH2]C(O)O + fluorine atom ([F]),112.5

## CSc1nccs1

bond,radicals formed,bond dissociation enthalpy (kcal/mol)
C-S,methyl radical ([CH3]) + [S]c1nccs1,68.0
C-S,C[S] + [c]1nccs1,87.0
C-H,[CH2]Sc1nccs1 + hydrogen atom ([H]),95.5
C-H,CSc1n[c]cs1 + hydrogen atom ([H]),114.3
C-H,CSc1nc[c]s1 + hydrogen atom ([H]),118.6

## COC(O)CNC(C)=O

bond,radicals formed,bond dissociation enthalpy (kcal/mol)
C-O,methyl radical ([CH3]) + CC(=O)NCC([O])O,84.9
C-C,CO[CH]O + [CH2]NC(C)=O,85.8
C-O,methoxy radical (C[O]) + CC(=O)NC[CH]O,88.9
C-C,COC(O)CN[C]=O + methyl radical ([CH3]),90.0
C-H,CO[C](O)CNC(C)=O + hydrogen atom ([H]),95.0
C-H,[CH2]OC(O)CNC(C)=O + hydrogen atom ([H]),97.0
C-H,COC(O)[CH]NC(C)=O + hydrogen atom ([H]),97.5
C-N,COC(O)C[NH] + acetyl radical (C[C]=O),97.9
C-H,[CH2]C(=O)NCC(O)OC + hydrogen atom ([H]),98.5
C-N,[CH2]C(O)OC + CC([NH])=O,99.6
C-O,CO[CH]CNC(C)=O + hydroxyl radical ([OH]),101.8
O-H,COC([O])CNC(C)=O + hydrogen atom ([H]),107.4
N-H,COC(O)C[N]C(C)=O + hydrogen atom ([H]),109.1

## bromocyclobutane (BrC1CCC1)

bond,radicals formed,bond dissociation enthalpy (kcal/mol)
C-Br,bromine atom ([Br]) + [CH]1CCC1,73.0
C-H,Br[C]1CCC1 + hydrogen atom ([H]),98.2
C-H,BrC1[CH]CC1 + hydrogen atom ([H]),99.0
C-H,BrC1C[CH]C1 + hydrogen atom ([H]),100.9